One bond to hydrogen stretched or pressed, calculated positions (nm) and forces (kJ/mol/nm, ±9). Atoms in the order of the SMILES, hydrogens last

molecule	bond	relaxed length (nm)	length (nm)	force on H, away from its neighbour (kJ/mol/nm)	energy above the relaxed shape (kJ/mol)
CS(=O)(=O)[C@H](CO)CCN	N10–H23	0.1010	0.0929	4514	16.8
C#CCCC(=O)O[C@H](C=C)CO	C8–H18	0.1088	0.1001	3627	14.6
CCCO[SiH2]Oc1ccccc1	Si5–H21	0.1468	0.1293	4806	36.9

**CS(=O)(=O)[C@H](CO)CCN**

C1: at (-0.1534, 0.1042, -0.2351); force (12, -6, -8)
S2: at (-0.1199, -0.0419, -0.1414); force (5, 18, -5)
O3: at (-0.2441, -0.0862, -0.0852); force (-16, -3, 6)
O4: at (-0.0448, -0.1315, -0.2261); force (8, -5, -8)
C5: at (-0.0119, 0.0119, -0.0098); force (1, -8, 23)
C6: at (0.1270, 0.0452, -0.0644); force (16, 31, -21)
O7: at (0.2016, -0.0686, -0.1001); force (2, 1, 22)
C8: at (-0.0102, -0.0969, 0.0977); force (19, -41, -31)
C9: at (0.0797, -0.0598, 0.2145); force (-39, 17, -38)
N10: at (0.0404, 0.0698, 0.2699); force (-2874, -1369, -2984)
H11: at (-0.2020, 0.1772, -0.1710); force (-8, 2, 1)
H12: at (-0.2209, 0.0724, -0.3141); force (-1, -2, -1)
H13: at (-0.0615, 0.1432, -0.2778); force (-5, 2, 7)
H14: at (-0.0570, 0.1027, 0.0306); force (1, -2, -1)
H15: at (0.1189, 0.1152, -0.1482); force (-2, -14, 13)
H16: at (0.1822, 0.0962, 0.0144); force (-10, -3, -10)
H17: at (0.1492, -0.1170, -0.1651); force (-5, -8, -13)
H18: at (-0.1122, -0.1130, 0.1325); force (0, 2, 7)
H19: at (0.0246, -0.1907, 0.0544); force (-10, 11, 7)
H20: at (0.0762, -0.1413, 0.2875); force (-4, 16, -9)
H21: at (0.1830, -0.0523, 0.1804); force (-10, 2, 3)
H22: at (-0.0501, 0.0621, 0.3147); force (-38, -2, -91)
H23: at (0.1001, 0.0965, 0.3359); force (2955, 1360, 3132)

**C#CCCC(=O)O[C@H](C=C)CO**

C1: at (0.4973, -0.0667, 0.1699); force (4, 4, 3)
C2: at (0.3780, -0.0833, 0.1669); force (0, 1, -11)
C3: at (0.2331, -0.1007, 0.1599); force (8, 12, 51)
C4: at (0.1708, -0.0059, 0.0582); force (-5, 27, -32)
C5: at (0.0218, -0.0247, 0.0486); force (-35, -1, 10)
O6: at (-0.0417, -0.1077, 0.1081); force (-2, 33, -27)
O7: at (-0.0321, 0.0648, -0.0367); force (107, 15, -11)
C8: at (-0.1747, 0.0521, -0.0604); force (1521, 851, -2972)
C9: at (-0.1994, -0.0508, -0.1657); force (17, 31, -93)
C10: at (-0.2701, -0.1614, -0.1440); force (-5, -8, 10)
C11: at (-0.2191, 0.1904, -0.1037); force (-11, 2, -73)
O12: at (-0.1952, 0.2874, -0.0041); force (8, -3, 11)
H13: at (0.6025, -0.0529, 0.1735); force (1, -2, 3)
H14: at (0.1893, -0.0833, 0.2582); force (2, -1, -17)
H15: at (0.2094, -0.2036, 0.1336); force (-7, -23, -13)
H16: at (0.1915, 0.0981, 0.0838); force (-5, -26, -9)
H17: at (0.2133, -0.0220, -0.0410); force (-2, 7, 21)
H18: at (-0.2188, 0.0265, 0.0257); force (-1594, -926, 3124)
H19: at (-0.1568, -0.0307, -0.2634); force (-11, -7, 8)
H20: at (-0.2881, -0.2331, -0.2228); force (6, 7, 13)
H21: at (-0.3107, -0.1832, -0.0461); force (0, -1, -3)
H22: at (-0.1692, 0.2165, -0.1975); force (-8, 3, 1)
H23: at (-0.3265, 0.1886, -0.1213); force (11, 6, 2)
H24: at (-0.1007, 0.2877, 0.0128); force (1, 2, 5)

**CCCO[SiH2]Oc1ccccc1**

C1: at (0.2195, 0.1760, -0.0056); force (10, -9, -29)
C2: at (0.1457, 0.1345, 0.1207); force (-11, -11, 5)
C3: at (0.0282, 0.2251, 0.1517); force (-16, 31, -26)
O4: at (-0.0695, 0.2199, 0.0477); force (90, 11, 48)
Si5: at (-0.2050, 0.1310, 0.0589); force (2286, -743, 3946)
O6: at (-0.1757, -0.0296, 0.0780); force (51, -128, 18)
C7: at (-0.1143, -0.1150, -0.0092); force (-21, 38, 28)
C8: at (-0.1207, -0.2511, 0.0194); force (-7, 6, 3)
C9: at (-0.0588, -0.3422, -0.0650); force (22, -7, -23)
C10: at (0.0098, -0.2986, -0.1780); force (-9, -20, 18)
C11: at (0.0157, -0.1627, -0.2059); force (9, 10, -36)
C12: at (-0.0460, -0.0703, -0.1220); force (-10, 12, 1)
H13: at (0.2996, 0.1061, -0.0290); force (-4, 8, 5)
H14: at (0.1517, 0.1795, -0.0908); force (5, -8, 13)
H15: at (0.2634, 0.2751, 0.0059); force (1, 11, 5)
H16: at (0.2134, 0.1369, 0.2063); force (-1, -4, 0)
H17: at (0.1095, 0.0319, 0.1115); force (6, 6, 1)
H18: at (-0.0171, 0.1973, 0.2473); force (-10, -7, 17)
H19: at (0.0611, 0.3288, 0.1591); force (9, 7, 1)
H20: at (-0.2809, 0.1648, 0.1800); force (6, -4, 56)
H21: at (-0.2695, 0.1527, -0.0510); force (-2400, 810, -4084)
H22: at (-0.1744, -0.2832, 0.1075); force (3, 0, 3)
H23: at (-0.0641, -0.4478, -0.0423); force (-4, 8, 2)
H24: at (0.0581, -0.3697, -0.2434); force (-4, 3, 3)
H25: at (0.0688, -0.1275, -0.2933); force (-7, -5, 15)
H26: at (-0.0397, 0.0356, -0.1436); force (3, -12, 8)